Distorted molecules: calculated positions (Å), displacements from the relaxed shape (Å), forces (eV/Å, ±0.009) and work on the way back, half of force times distance (eV); atoms in the order of the SMILES, hydrogens last

CS(=O)(=O)/C=C\[C@@H]1C[C@@H]1c1ccc(C#N)cc1

30
positions, displacements, forces, work
C 0.24 -0.55 4.73 0.00 0.00 0.00 0.08 -0.08 -0.07 0.00
S 0.47 0.66 3.47 0.00 0.00 0.00 -0.86 0.51 0.42 0.00
O 1.59 1.47 3.83 0.00 0.00 0.00 0.00 -0.20 -0.18 0.00
O -0.81 1.28 3.22 0.00 0.00 0.00 -0.16 0.23 0.23 0.00
C 0.85 -0.26 2.07 -0.11 0.03 0.00 5.96 -0.52 1.82 0.34
C 0.18 -0.65 1.04 0.00 0.00 0.00 -2.42 -0.50 -2.11 0.00
C -1.24 -0.41 0.83 0.00 0.00 0.00 -0.20 -0.11 -0.33 0.00
C -1.99 -1.38 -0.06 0.00 0.00 0.00 -0.04 0.02 0.02 0.00
C -1.69 -0.01 -0.58 0.00 0.00 0.00 -0.02 -0.01 0.04 0.00
C -0.69 0.22 -1.65 0.00 0.00 0.00 -0.02 0.02 0.04 0.00
C -0.48 -0.70 -2.67 0.00 0.00 0.00 0.00 -0.05 -0.03 0.00
C 0.46 -0.45 -3.67 0.00 0.00 0.00 0.00 0.01 0.00 0.00
C 1.20 0.73 -3.64 0.00 0.00 0.00 0.00 0.00 0.00 0.00
C 2.17 0.99 -4.66 0.00 0.00 0.00 0.03 0.01 -0.03 0.00
N 2.96 1.20 -5.49 0.00 0.00 0.00 -0.03 -0.01 0.03 0.00
C 0.99 1.67 -2.62 0.00 0.00 0.00 -0.02 -0.02 0.00 0.00
C 0.06 1.41 -1.64 0.00 0.00 0.00 0.02 -0.02 -0.02 0.00
H -0.57 -1.21 4.45 0.00 0.00 0.00 0.02 0.03 0.00 0.00
H 1.17 -1.10 4.86 0.00 0.00 0.00 0.00 -0.01 0.02 0.00
H 0.00 0.00 5.63 0.00 0.00 0.00 0.00 0.03 0.01 0.00
H 2.01 -0.53 2.09 0.00 0.00 0.00 -2.49 0.60 0.04 0.00
H 0.69 -1.19 0.25 0.00 0.00 0.00 0.12 0.03 0.13 0.00
H -1.79 0.05 1.64 0.00 0.00 0.00 0.03 -0.01 0.00 0.00
H -3.01 -1.62 0.21 0.00 0.00 0.00 0.01 0.00 -0.01 0.00
H -1.42 -2.20 -0.46 0.00 0.00 0.00 0.00 0.00 0.00 0.00
H -2.52 0.69 -0.57 0.00 0.00 0.00 -0.01 0.00 -0.02 0.00
H -1.05 -1.61 -2.70 0.00 0.00 0.00 0.01 0.03 0.00 0.00
H 0.62 -1.16 -4.46 0.00 0.00 0.00 0.00 0.00 0.00 0.00
H 1.57 2.58 -2.61 0.00 0.00 0.00 0.01 0.01 0.00 0.00
H -0.10 2.12 -0.84 0.00 0.00 0.00 -0.01 0.01 0.02 0.00

Sum of the work: 0.34 eV. Energy above the relaxed shape: 0.34 eV

O=C(O)CCS

12
positions, displacements, forces, work
O -0.43 0.97 1.41 0.00 0.00 0.00 -0.01 -0.01 -0.02 0.00
C -0.95 0.22 0.62 0.00 0.00 0.00 0.08 0.00 0.11 0.00
O -2.18 -0.30 0.81 0.00 0.00 0.00 -0.03 -0.01 -0.01 0.00
C -0.35 -0.24 -0.68 0.00 0.00 0.00 1.85 -1.44 2.53 0.00
C 1.11 0.15 -0.82 0.00 0.00 0.00 0.04 -0.05 0.05 0.00
S 2.22 -0.73 0.31 0.00 0.00 0.00 0.02 0.01 0.00 0.00
H -2.50 0.06 1.65 0.00 0.00 0.00 0.00 0.00 -0.01 0.00
H -0.48 -1.32 -0.75 0.00 0.00 0.00 0.05 -0.01 0.06 0.00
H -0.90 0.17 -1.41 0.05 -0.03 0.07 -1.98 1.50 -2.71 0.17
H 1.46 -0.10 -1.82 0.00 0.00 0.00 0.00 0.00 -0.01 0.00
H 1.24 1.22 -0.67 0.00 0.00 0.00 0.00 0.01 0.00 0.00
H 1.80 -0.12 1.42 0.00 0.00 0.00 0.00 0.00 -0.01 0.00

Sum of the work: 0.17 eV. Energy above the relaxed shape: 0.15 eV

C=C/C=C(\C(=O)c1ccncc1)[N+](=O)[O-]

23
positions, displacements, forces, work
C -0.83 2.34 -3.34 0.08 -0.14 0.01 -4.00 6.24 -2.94 0.61
C -0.34 1.76 -2.29 -0.02 0.05 0.14 3.84 -8.18 -9.16 0.88
C -0.40 1.97 -1.04 0.02 -0.06 -0.02 -2.52 5.51 7.34 0.26
C 0.15 1.37 0.03 0.03 0.05 0.05 1.68 -4.62 -6.96 0.26
C 0.85 -0.01 -0.22 -0.07 -0.07 -0.05 2.95 2.43 -0.87 0.17
O 1.78 -0.06 -1.02 -0.02 -0.06 -0.01 -0.79 0.52 -0.10 0.01
C 0.57 -1.17 0.53 0.02 -0.05 -0.13 -6.41 1.68 2.52 0.27
C 1.38 -2.16 0.81 -0.08 0.00 0.00 6.93 -3.61 -0.86 0.28
C 1.10 -3.28 1.60 0.03 -0.01 0.06 -2.66 2.94 -0.61 0.07
N -0.13 -3.32 2.21 0.00 0.09 0.11 6.09 -5.66 0.27 0.24
C -0.87 -2.37 1.99 0.13 0.04 0.05 -7.75 4.55 -0.24 0.42
C -0.72 -1.23 1.18 -0.01 0.01 -0.06 7.51 -6.49 -0.25 0.06
N -0.02 1.86 1.20 0.01 0.04 -0.14 5.78 -3.37 9.70 0.72
O 0.81 1.43 2.22 0.02 0.04 0.07 -1.00 0.58 -4.00 0.14
O -0.92 2.46 1.55 -0.01 -0.16 -0.04 -6.27 4.93 0.82 0.38
H -1.40 3.33 -3.13 0.06 -0.04 -0.06 0.70 -1.22 0.08 -0.04
H -0.93 2.33 -4.49 -0.09 0.08 -0.09 1.11 -1.46 2.13 0.20
H 0.20 0.77 -2.78 -0.05 -0.07 -0.06 -0.84 1.98 2.12 0.11
H -1.02 2.96 -0.82 -0.03 0.05 -0.08 1.35 -1.95 0.02 0.07
H 2.48 -2.13 0.38 0.04 -0.04 0.02 -2.47 -0.01 0.71 0.04
H 1.77 -4.07 1.59 0.01 0.02 -0.09 0.98 -1.46 0.66 0.04
H -1.90 -2.57 2.42 0.07 -0.03 0.02 0.98 0.91 -0.22 -0.02
H -1.27 -0.47 1.16 0.19 0.00 0.02 -5.19 5.76 -0.15 0.49

Sum of the work: 5.67 eV. Energy above the relaxed shape: 5.70 eV

C#C[C@@H](C=C)C[C@@H](C=C)CCl

24
positions, displacements, forces, work
C -1.25 -1.11 -2.35 0.05 -0.03 0.03 -1.27 -2.23 -1.91 0.03
C -0.79 -0.25 -1.71 0.04 -0.04 -0.02 1.09 3.52 2.34 0.07
C -0.30 0.85 -0.88 -0.04 0.03 -0.06 0.51 -1.14 1.61 0.08
C -0.97 2.17 -1.04 -0.09 -0.01 0.01 1.77 1.52 0.01 0.09
C -1.97 2.38 -1.91 -0.09 -0.07 -0.03 2.82 0.74 3.02 0.20
C -0.42 0.44 0.63 -0.02 0.01 -0.03 -0.49 1.45 -0.12 -0.01
C 0.32 -0.75 1.03 -0.04 0.10 0.01 -0.06 -5.85 -2.06 0.30
C 1.73 -0.69 0.94 -0.11 -0.03 0.07 7.93 1.92 -0.99 0.50
C 2.58 -1.21 -0.06 -0.02 0.06 -0.02 0.03 1.95 2.91 -0.03
C -0.03 -1.25 2.39 -0.03 -0.01 -0.05 0.18 1.56 4.48 0.12
Cl 0.67 -2.85 3.07 -0.04 -0.05 0.15 -0.31 1.24 -1.11 0.11
H -1.69 -1.75 -3.02 0.01 0.10 -0.03 -0.48 -1.07 -0.74 0.04
H 0.77 0.90 -1.13 -0.04 0.00 -0.09 -0.08 0.44 0.31 0.01
H -0.38 3.05 -0.47 0.06 0.07 -0.01 -1.84 -2.01 -1.30 0.12
H -2.24 3.36 -1.94 0.02 -0.10 0.03 -1.41 2.30 -0.72 0.14
H -2.36 1.61 -2.43 -0.03 -0.07 0.06 -1.49 -2.20 -1.82 -0.04
H -0.14 1.27 1.29 -0.12 0.01 0.02 0.21 0.17 -0.29 0.01
H -1.44 0.22 0.93 0.02 -0.09 0.04 -0.80 0.20 -0.48 0.03
H 0.11 -1.69 0.20 0.07 -0.04 -0.15 -0.08 2.38 2.15 0.21
H 2.41 -0.01 1.72 0.11 -0.07 0.17 -2.24 -1.27 -1.78 0.23
H 2.26 -2.02 -0.60 0.09 -0.04 0.13 -1.24 -1.50 -1.74 0.14
H 3.69 -1.01 -0.26 0.03 0.07 -0.15 -1.70 0.10 1.07 0.10
H 0.31 -0.43 3.28 -0.05 0.07 0.13 -0.64 -2.02 -2.56 0.22
H -1.08 -1.35 2.57 0.00 -0.01 0.02 -0.41 -0.19 -0.25 0.00

Sum of the work: 2.67 eV. Energy above the relaxed shape: 2.86 eV

N#CCC/C(=N/O)c1ccc(C(F)(F)F)cc1

26
positions, displacements, forces, work
N -2.75 1.36 -2.59 0.00 -0.02 -0.01 0.98 1.06 2.57 0.02
C -2.36 1.77 -1.55 0.02 0.01 0.00 -1.00 -1.22 -2.51 0.02
C -1.90 2.19 -0.22 0.00 -0.01 0.02 -0.39 1.29 -0.58 0.01
C -2.31 1.23 0.87 -0.02 0.02 0.00 1.11 -0.69 0.14 0.02
C -1.79 -0.18 0.59 0.00 -0.01 0.01 -1.46 0.38 0.03 0.00
N -2.71 -1.09 0.52 -0.03 -0.01 0.00 1.72 0.20 -0.03 0.03
O -2.09 -2.36 0.27 0.05 -0.02 0.02 -3.25 -0.96 0.04 0.07
C -0.34 -0.37 0.36 0.00 0.00 0.01 0.75 0.17 -0.11 0.00
C 0.14 -0.87 -0.87 0.02 0.02 -0.01 -2.35 -0.38 0.26 0.03
C 1.47 -1.04 -1.06 -0.01 -0.01 0.03 1.81 0.04 -1.41 0.03
C 2.41 -0.64 -0.10 0.02 0.02 0.01 -0.38 -0.55 -0.32 0.01
C 3.90 -0.79 -0.38 0.04 -0.02 -0.01 -1.79 1.81 1.29 0.06
F 4.13 -1.73 -1.22 -0.02 0.02 0.01 0.69 -1.65 -1.16 0.03
F 4.36 0.35 -0.91 0.01 -0.02 -0.01 0.36 0.15 0.00 0.00
F 4.57 -1.01 0.76 0.02 -0.01 0.01 0.35 -0.14 -0.05 0.00
C 1.95 -0.12 1.10 0.01 0.02 0.00 0.16 0.32 0.71 0.00
C 0.58 0.05 1.33 0.00 0.04 0.01 0.30 -0.54 -0.54 0.01
H -2.34 3.20 -0.04 -0.02 0.01 -0.01 0.34 -0.70 0.01 0.01
H -0.82 2.32 -0.28 0.00 0.01 0.01 0.10 -0.09 0.12 0.00
H -3.38 1.20 0.96 -0.01 0.03 -0.02 -0.49 -0.10 0.17 0.00
H -1.86 1.59 1.80 0.00 0.01 0.00 -0.25 -0.07 -0.04 0.00
H -2.96 -2.90 0.24 -0.04 0.00 0.00 2.48 0.95 -0.01 0.05
H -0.63 -1.20 -1.63 -0.04 -0.01 -0.01 1.10 0.42 0.76 0.03
H 1.85 -1.42 -2.04 0.01 0.01 -0.01 -0.42 0.22 0.95 0.01
H 2.69 0.13 1.87 0.03 -0.01 0.00 -0.43 0.02 -0.29 0.01
H 0.24 0.43 2.29 0.01 0.02 0.02 -0.04 0.04 0.00 0.00

Sum of the work: 0.43 eV. Energy above the relaxed shape: 0.44 eV